Conformers (calculated, isolated molecules, atoms numbered as in the SMILES, hydrogens last, ±0.4 kJ/mol):

**CC(=O)NC1(S[C@]23CC[C@H]2CNC3)CCC1**

conformer: shape, energy above the lowest (kJ/mol)
1: C1-C2-N4-C5 174°; C2-N4-C5-S6 -90°; N4-C5-S6-C7 65°; C5-S6-C7-C8 -78°, 0.0
2: C1-C2-N4-C5 176°; C2-N4-C5-S6 -91°; N4-C5-S6-C7 63°; C5-S6-C7-C8 -78°, 2.1
3: C1-C2-N4-C5 171°; C2-N4-C5-S6 -70°; N4-C5-S6-C7 -50°; C5-S6-C7-C8 179°; hydrogen bond N4-H···N12 2.09 Å, 2.7
4: C1-C2-N4-C5 172°; C2-N4-C5-S6 -80°; N4-C5-S6-C7 -41°; C5-S6-C7-C8 179°; hydrogen bond N4-H···N12 2.07 Å, 4.3
5: C1-C2-N4-C5 -177°; C2-N4-C5-S6 93°; N4-C5-S6-C7 -63°; C5-S6-C7-C8 -65°, 6.3

**CC(=O)NC1(S[C@]23CC[C@@H]2CNC3)CCC1**

1: C1-C2-N4-C5 -177°; C2-N4-C5-S6 -176°; N4-C5-S6-C7 -78°; C5-S6-C7-C8 -124°; hydrogen bond N4-H···N12 2.12 Å, 0.0
2: C1-C2-N4-C5 -178°; C2-N4-C5-S6 -175°; N4-C5-S6-C7 -78°; C5-S6-C7-C8 -124°; hydrogen bond N4-H···N12 2.11 Å, 0.1
3: C1-C2-N4-C5 -174°; C2-N4-C5-S6 86°; N4-C5-S6-C7 -57°; C5-S6-C7-C8 -70°, 8.9